Geometry, computed (isolated molecules, Å, at the energy minimum)

C=C[C@@]1(C(C)(C)C)CCc2ccccc21, C15H20:

35
C15H20
H -1.9860 0.8190 1.6440
C -1.1961 0.2048 -1.2198
H 4.0111 -0.8231 -0.8634
C -0.4594 1.3603 -1.9000
H -1.0044 1.9735 0.7427
H -3.2537 -0.1641 -0.5675
H 1.6479 -1.0549 -1.4648
H -0.4389 2.2532 -1.2746
H -3.1037 0.7075 -2.0874
H -0.9702 1.6181 -2.8291
H -1.4979 -0.7568 -3.1236
H 4.6735 0.2871 1.2395
H 0.7114 -2.3951 1.1899
H -2.1836 -1.5121 0.7450
H -1.7533 -1.8343 -1.7505
H -0.1215 -1.4099 -2.2424
C 1.3147 0.5696 1.4988
C 3.2525 -0.4308 -0.2003
C -2.6735 0.5957 -1.0913
C 0.1089 0.9865 2.2924
C 2.6535 0.6921 1.8466
C 0.9307 -0.0388 0.3019
C -1.1321 -1.0247 -2.1312
H 2.9365 1.1698 2.7755
H 0.5693 1.0990 -2.1404
H -0.8455 -3.3234 1.5585
C 1.9084 -0.5562 -0.5436
H -0.1009 0.2408 3.0630
C 3.6267 0.1928 0.9866
H -2.7998 1.5428 -0.5690
C -0.3695 -2.4297 1.1802
C -0.5902 -0.0907 0.1959
C -0.9942 0.9986 1.2317
C -1.1023 -1.4162 0.7204
H 0.2317 1.9495 2.7865

Rotational constants (GHz): 0.972, 0.511, 0.474

C=C[C@@]1(C(C)(C)C)S[C@@H](S(C)(=O)=O)[C@@H](N(C)C)[C@@]1(F)B(O)O, C13H25BFNO4S2:

47
C13H25BFNO4S2
C -0.6098 -1.4136 -3.7926
C 0.3735 -1.5563 1.9793
H 0.7561 4.3501 -0.6675
H 1.8465 1.8931 -2.9214
C 0.1194 -3.0670 1.8673
C -1.7966 -1.0955 0.7782
C 0.8428 1.0039 -0.6209
F 0.7210 1.1604 1.6996
H 1.6942 3.3403 0.4533
H 0.5325 -3.5558 2.7497
H 1.7600 3.5886 -2.5019
C -2.5371 -1.8320 -0.0438
H -0.9649 1.9398 2.6014
H 1.6126 -0.1977 -2.2547
H 1.8573 0.8261 -0.2162
H -1.0204 -2.1673 -3.1308
S 0.4447 -1.6174 -0.7701
H -0.1427 -0.0250 3.4600
C 0.6887 -0.0988 -1.6836
H -3.6032 -1.9100 0.1110
O -1.7042 2.0747 2.0068
H -2.1092 -2.3557 -0.8859
H 2.1724 -0.3431 2.2974
C 1.8602 2.5876 -2.0893
C -0.0656 0.7142 0.5971
O -1.8517 0.3669 -2.3933
H -1.2604 -1.2455 -4.6483
H 2.2817 -2.0160 2.8350
H 0.6146 -3.4986 0.9959
C -0.2547 -1.0933 3.2996
S -0.5549 0.1572 -2.9827
H -2.2975 -0.5900 1.5976
C -0.3011 -0.8477 0.7308
N 0.7447 2.3441 -1.1780
C 1.8929 -1.3621 2.0533
O -0.0441 1.0973 -3.9351
O -2.3594 1.8061 -0.1812
C 0.7831 3.3894 -0.1586
H 0.3890 -1.6770 -4.1316
H 0.2541 -1.6043 4.1176
H 2.3740 -1.6449 1.1185
H -1.3100 -1.3523 3.3620
H 2.8270 2.5197 -1.5665
H -2.1854 1.3889 -1.0380
H -0.0778 3.3514 0.5004
B -1.4505 1.5655 0.7671
H -0.9419 -3.2987 1.8131

Rotational constants (GHz): 0.349, 0.246, 0.207

C=C[C@@]1(C(C)(C)C)S[C@@H](S(C)(=O)=O)[C@H](N(C)C)[C@]1(F)B(O)O, C13H25BFNO4S2:

47
C13H25BFNO4S2
H 2.6299 -1.3524 -2.0782
H -1.2960 0.3190 3.0381
B 1.3937 0.0323 -1.5524
C 3.1154 0.8438 0.6240
C -0.6165 1.5946 1.4941
H 2.9779 2.0919 3.0004
H 2.8271 3.4157 0.9256
C -2.4818 -3.5676 -0.0927
C -0.4815 -1.6437 0.3322
C 0.5290 0.7849 0.9101
H 4.0047 1.2809 1.0792
H 0.0849 -2.3774 -0.2406
H -1.7163 -4.2509 -0.4510
H 1.1115 3.5606 1.2845
C 1.8843 1.5128 1.2404
H -2.1774 1.9348 2.8430
H -2.8540 -2.9270 -0.8866
C -0.8851 -1.4875 -2.7848
H 1.2356 1.9776 3.2736
H 1.6365 3.0296 -0.3162
H -1.7508 0.0240 0.0844
O 1.8062 0.8476 -2.5589
O -1.1552 -3.4055 2.1283
S -1.7928 -2.5471 1.1720
F -0.2934 1.6997 -1.1832
N -1.6789 -0.9072 -1.7202
H 3.1321 -0.2291 0.7998
H 3.1959 1.0321 -0.4460
C -2.6179 0.0766 -2.2373
H -3.2733 -0.4119 -2.9585
C -1.3969 1.2609 2.5188
H -0.2183 -2.2539 -2.3969
H -0.2822 -0.7495 -3.3322
H -0.7898 2.5392 0.9949
O 1.9412 -1.2036 -1.4251
H -2.1284 0.9218 -2.7338
O -2.7981 -1.6170 1.5992
C 2.0798 1.5218 2.7610
C -0.9957 -0.4839 -0.5176
H -3.2283 0.4602 -1.4221
H 2.2155 0.5124 3.1524
C 0.2007 0.5024 -0.5896
H 1.3029 1.6657 -2.5702
C 1.8495 2.9654 0.7504
H -3.2845 -4.1205 0.3907
S 0.5982 -0.9192 1.6002
H -1.5595 -1.9531 -3.5033

Rotational constants (GHz): 0.352, 0.240, 0.194

C=C[C@@]1(C(C)(C)CC(C)C)CCC[C@@]1(S)C(F)F, C15H26F2S:

44
C15H26F2S
C -3.0281 1.0110 -0.5913
C 2.6174 -1.1827 -0.4450
C -1.8763 -0.0040 -0.6318
H -2.7977 1.8157 -1.2885
C 0.1896 -1.1114 1.8916
C -0.5477 3.2002 -0.2225
S -2.4392 -1.5804 0.1322
H -0.1563 -0.6075 2.7925
H 2.4378 -3.0912 0.5674
H 0.5632 -1.7790 -0.5971
H -1.8196 0.3363 2.1523
H -1.2298 1.9790 2.0082
H 3.1784 -0.2579 -0.2881
H 4.0429 -1.9118 -1.9116
H -1.2176 3.5215 0.5617
H -3.5048 -1.7134 -0.6656
C 2.9747 -1.7110 -1.8330
H 1.9304 1.5526 0.6165
H -0.0933 3.9753 -0.8233
C 1.1183 -0.8471 -0.4390
H 2.4447 -2.6447 -2.0336
H 0.4128 1.7139 -1.2802
H 2.3108 0.3503 1.8475
F -1.0697 0.7041 -2.7794
H -0.8104 -1.1729 -2.1693
C -3.0540 1.5283 0.8530
C -0.2717 1.9206 -0.4690
C -0.7848 0.7050 0.2881
H -3.8516 1.0502 1.4178
C 1.4979 0.8908 1.3635
H 3.0297 -1.8011 1.6159
H 1.0178 1.5125 2.1192
C -1.5288 -0.3657 -2.0760
H -0.5424 -1.8633 1.6135
H 0.9631 -0.2384 -1.3321
H -3.2396 2.6004 0.8740
H 1.1028 -1.6380 2.1544
C -1.6856 1.1587 1.4569
C 0.4935 -0.1096 0.7682
F -2.6702 -0.7561 -2.7174
C 3.0638 -2.1974 0.6034
H 4.0924 -2.5034 0.4096
H -3.9674 0.5600 -0.9009
H 2.7047 -0.9983 -2.6127

Rotational constants (GHz): 0.500, 0.310, 0.282

C=C[C@@]1(C(C)(C)CC(C)C)CCC[C@]1(S)C(F)F, C15H26F2S:

44
C15H26F2S
S 1.8301 1.8579 1.9927
H -2.9231 -0.9804 -2.8640
H 4.3154 -1.3395 -0.3738
C 0.9158 0.2850 1.8124
C -3.3102 -0.1324 -2.2984
F -1.1312 1.5486 1.7268
H 0.0715 2.1972 -1.8318
F -0.4956 0.7805 3.6507
C 2.4870 -0.3939 0.0138
H 0.2224 -2.5532 2.7095
H -3.9895 0.4268 -2.9421
C 0.7774 -0.3372 -2.1523
H -3.4086 1.6955 -0.2824
C -1.2795 -0.0530 -0.8349
C -0.5116 0.4987 2.3174
H 0.7723 -1.4268 -2.1123
C 3.2771 -1.4603 -0.0986
H -1.1391 -0.3827 2.1845
C 1.5459 -0.8186 2.6836
H -3.3834 2.5545 -1.8226
H 2.9343 -2.4709 0.0726
H 1.8247 -2.8886 2.0916
H -0.5584 -1.8476 0.6663
H 2.9314 0.5759 -0.1676
H 0.1483 -0.0302 -2.9879
H 2.6246 -0.7493 2.5755
H -1.5959 1.0772 -2.6535
H 0.0885 2.3262 -0.0748
C -2.7705 1.9925 -1.1170
H 1.5732 1.9855 -0.9606
H -1.3712 -1.1063 -1.1098
C 1.0090 -0.3767 0.3679
H 2.0402 1.7166 3.3060
H -2.0071 2.6593 -0.7246
H 1.7939 -0.0134 -2.3655
H 0.8727 -2.5167 -0.0641
C 0.2353 0.2783 -0.8500
C 0.5027 1.7850 -0.9200
H 1.3024 -0.6809 3.7342
H -1.7076 0.0404 0.1614
C 1.0307 -2.1447 2.1040
C 0.5272 -1.8088 0.6867
H -3.8921 -0.5251 -1.4617
C -2.1792 0.7554 -1.7873

Rotational constants (GHz): 0.507, 0.328, 0.272

C=C[C@@]1(C(C)(C)NN)CCNC1, C9H19N3:

31
C9H19N3
H 0.1510 2.4697 -1.0573
C -2.0377 -0.5965 -0.6661
H 3.2476 0.4789 0.0955
H -2.7373 -0.3016 0.1147
H -0.1530 0.9999 -1.9876
C 0.3879 1.4095 -1.1398
H -1.7328 2.4172 2.6940
H -2.0844 0.1319 -1.4752
H 1.5453 1.6125 1.3438
H 0.3214 -1.8772 1.4865
H -1.1596 -1.0375 1.9709
H 1.1755 -1.3005 -0.8783
C 1.9077 1.2161 -1.2953
C -0.0052 0.6875 0.1789
H -2.3428 -1.5641 -1.0584
H 0.0280 -2.9501 -2.3327
C -0.9658 1.8079 2.2377
H -0.1716 1.4546 2.8817
C -0.6198 -0.7294 -0.1144
C -1.0093 1.5130 0.9386
C -0.6751 -1.5790 1.1586
H 1.4142 -0.1196 1.6791
N 2.2899 0.3255 -0.1875
N -0.1847 -2.7275 -1.3713
H 0.3561 -3.3541 -0.7851
H -1.8379 1.8936 0.3517
H 2.4181 2.1822 -1.2310
H 2.1662 0.7556 -2.2474
H -1.2482 -2.4837 0.9632
N 0.2021 -1.3646 -1.1605
C 1.3544 0.6297 0.8929

Rotational constants (GHz): 1.127, 0.932, 0.685